# Reaction enthalpies from bond strengths, calculated (isolated molecules, 298.15 K, bond dissociation enthalpies in kJ/mol, ±2 kJ/mol)

C=CCc1ccc(F)cc1 + hydrogen chloride (Cl) -> C=CCc1ccc(Cl)cc1 + hydrogen fluoride (F): ΔH -16.0 kJ/mol
  broken: C-F in C=CCc1ccc(F)cc1 529.7, Cl-H in hydrogen chloride (Cl) 431.1
  formed: C-Cl in C=CCc1ccc(Cl)cc1 406.5, F-H in hydrogen fluoride (F) 570.3

N#CCNC(=O)NCc1ccccc1 + chloromethane (CCl) -> CNC(=O)NCC#N + chloromethylbenzene (ClCc1ccccc1): ΔH 4.7 kJ/mol
  broken: N-C in N#CCNC(=O)NCc1ccccc1 335.6, C-Cl in chloromethane (CCl) 349.7
  formed: N-C in CNC(=O)NCC#N 381.0, C-Cl in chloromethylbenzene (ClCc1ccccc1) 299.6

C=CC(NC=CF)C(C)=O + chloromethane (CCl) -> methane (C) + C=CC(Cl)(NC=CF)C(C)=O: ΔH -37.5 kJ/mol
  broken: H-C in C=CC(NC=CF)C(C)=O 291.2, C-Cl in chloromethane (CCl) 349.7
  formed: H-C in methane (C) 438.0, C-Cl in C=CC(Cl)(NC=CF)C(C)=O 240.4